**Heats of reaction, calculated (gas phase, 298.15 K, ±4 kJ/mol)**

reaction	type	reaction enthalpy (kJ/mol)
CS(=O)(=O)c1cccc(NC(=O)CC(=O)O)c1 + water, O -> CS(=O)(=O)c1cccc(N)c1 + malonic acid, O=C(O)CC(=O)O	hydrolysis of the C(=O)-N bond	19.4
CS(=O)(=O)c1cccc(NC(=O)CC(=O)O)c1 + methylamine, CN -> CNC(=O)CC(=O)Nc1cccc(S(C)(=O)=O)c1 + water, O	condensation of the acid with methylamine	-38.9
CS(=O)(=O)c1cccc(NC(=O)CC(F)(F)F)c1 + chlorine, ClCl -> CS(=O)(=O)c1cccc(NC(=O)C(Cl)C(F)(F)F)c1 + hydrogen chloride, Cl	chlorination of a saturated carbon	-95.1
CS(=O)(=O)c1cccc(NC(=O)CC(F)(F)F)c1 + chlorine, ClCl -> CS(=O)(=O)c1cc(NC(=O)CC(F)(F)F)ccc1Cl + hydrogen chloride, Cl	chlorination of the aromatic ring	-106.6
CS(=O)(=O)c1cccc(NC(=O)CC(N)=O)c1 + chlorine, ClCl -> NC(=O)CC(=O)Nc1cccc(S(=O)(=O)CCl)c1 + hydrogen chloride, Cl	chlorination of a saturated carbon	-97.6
CS(=O)(=O)c1cccc(NC(=O)CC(N)=O)c1 + chlorine, ClCl -> CS(=O)(=O)c1cccc(NC(=O)CC(N)=O)c1Cl + hydrogen chloride, Cl	chlorination of the aromatic ring	-104.6
CS(=O)(=O)c1cccc(NC(=O)CC2CC2)c1 + chlorine, ClCl -> CS(=O)(=O)c1cccc(NC(=O)CC2CC2)c1Cl + hydrogen chloride, Cl	chlorination of the aromatic ring	-109.0
CS(=O)(=O)c1cccc(NC(=O)CC2CC2)c1 + water, O -> CS(=O)(=O)c1cccc(N)c1 + carboxymethylcyclopropane, O=C(O)CC1CC1	hydrolysis of the C(=O)-N bond	10.5
CS(=O)(=O)c1cccc(NC(=O)CC=O)c1 + methane, C -> CC(=O)Nc1cccc(S(C)(=O)=O)c1 + acetaldehyde, CC=O	exchange of groups with methane	9.6
CS(=O)(=O)c1cccc(NC(=O)CC=O)c1 + methane, C -> propanal, CCC=O + CS(=O)(=O)c1cccc(NC=O)c1	exchange of groups with methane	35.0
CS(=O)(=O)c1cccc(NC(=O)CCO)c1 -> CS(=O)(=O)c1cccc(NC(=O)CC=O)c1 + hydrogen, [H][H]	loss of hydrogen from the alcohol	79.4
CS(=O)(=O)c1cccc(NC(=O)CCO)c1 + nitric acid, O[N+](=O)[O-] -> CS(=O)(=O)c1cc(NC(=O)CCO)cc([N+](=O)[O-])c1 + water, O	nitration of the aromatic ring with nitric acid	-114.9
CS(=O)(=O)c1cccc(NC(=O)CO)c1 + chlorine, ClCl -> O=C(CO)Nc1cccc(S(=O)(=O)CCl)c1 + hydrogen chloride, Cl	chlorination of a saturated carbon	-97.3
CS(=O)(=O)c1cccc(NC(=O)CO)c1 + nitric acid, O[N+](=O)[O-] -> CS(=O)(=O)c1cccc(NC(=O)CO)c1[N+](=O)[O-] + water, O	nitration of the aromatic ring with nitric acid	-92.4
CS(=O)(=O)c1cccc(NC(=O)C[N+](=O)[O-])c1 + nitric acid, O[N+](=O)[O-] -> CS(=O)(=O)c1cc(NC(=O)C[N+](=O)[O-])cc([N+](=O)[O-])c1 + water, O	nitration of the aromatic ring with nitric acid	-113.3
CS(=O)(=O)c1cccc(NC(=O)C[N+](=O)[O-])c1 + water, O -> CS(=O)(=O)c1cccc(N)c1 + O=C(O)C[N+](=O)[O-]	hydrolysis of the C(=O)-N bond	17.7